## Geometry of COCC/C=C/[N+](=O)[O-], C5H9NO3, calculated (isolated molecules, Å, at the energy minimum)

18
COCC/C=C/[N+](=O)[O-] C5H9NO3
H 0.530 0.747 -3.034
N -2.776 -0.697 1.868
H 2.112 1.147 -0.483
H 2.282 0.555 -2.801
C -1.449 -0.100 1.853
O -3.548 -0.253 2.711
H -0.796 -1.261 0.259
H 0.381 1.430 -0.744
H 0.946 0.894 1.649
C 1.125 0.670 -0.475
H 1.571 -0.668 1.115
C -0.536 -0.489 0.972
H 1.304 -0.820 -3.360
O 1.090 -0.393 -1.397
C 0.831 0.106 0.904
H -1.336 0.655 2.613
O -3.045 -1.577 1.066
C 1.314 0.054 -2.716

Rotational constants (GHz): 4.084, 0.621, 0.566